Reaction energies (calculated, isolated molecules, 298.15 K, ±0.7 kcal/mol)

| reaction | ΔH (kcal/mol) |
| --- | --- |
| CCc1ccc(C2CC2)cc1 + ClCl → CCc1ccc(C2CC2)c(Cl)c1 + Cl | -29.4 |
| CCc1ccc(C2CC2)cc1 + O[N+](=O)[O-] → CCc1ccc(C2CC2)c([N+](=O)[O-])c1 + O | -28.4 |
| CCc1ccc(C2CC2)cc1 + ClCl → ClCCc1ccc(C2CC2)cc1 + Cl | -29.1 |
| CCc1ccc(C2CC2)cc1 + ClCl → CC(Cl)c1ccc(C2CC2)cc1 + Cl | -30.3 |
| CCc1ccc(C2CC2)cc1 + [H][H] → CCCc1ccc(CC)cc1 | -35.7 |
| CCc1ccc(C2CC2)cc1 + O[N+](=O)[O-] → CCc1ccc(C2CC2)cc1[N+](=O)[O-] + O | -28.8 |
| CCc1ccc(C2CC2)cc1 + [H][H] → CCc1ccc(C(C)C)cc1 | -36.6 |
| CCc1ccc(C2CC2)cc1 + ClCl → CCc1ccc(C2CC2)cc1Cl + Cl | -30.4 |